Calculated electron affinities of radicals (isolated molecules, 298.15 K, ±2 kJ/mol):

radical	anion	electron affinity (kJ/mol)
C[N]c1cccc(Br)c1	C[N-]c1cccc(Br)c1	190.6
C[N]c1cccc(C#N)c1	C[N-]c1cccc(C#N)c1	214.5